Electron affinities of radicals (calculated, isolated molecules, 298.15 K, from a machine-learned potential, ±0.03 eV)

{"radical": "[NH]c1ccc(Br)s1", "anion": "[NH-]c1ccc(Br)s1", "electron_affinity_ev": 1.737}
{"radical": "[CH2]C(=O)Oc1ccc2nc(OC(C)=O)[nH]c2c1", "anion": "[CH2-]C(=O)Oc1ccc2nc(OC(C)=O)[nH]c2c1", "electron_affinity_ev": 2.219}
{"radical": "O=C1[CH]C(C(F)(F)F)CN1S", "anion": "O=C1[CH-]C(C(F)(F)F)CN1S", "electron_affinity_ev": 2.351}
{"radical": "O=C1CC(C(F)(F)F)CN1[S]", "anion": "O=C1CC(C(F)(F)F)CN1[S-]", "electron_affinity_ev": 2.386}
{"radical": "[CH2]C(=O)Oc1nc2ccc(OC(C)=O)cc2[nH]1", "anion": "[CH2-]C(=O)Oc1nc2ccc(OC(C)=O)cc2[nH]1", "electron_affinity_ev": 2.909}
{"radical": "CC(=O)OC1=Nc2ccc(OC(C)=O)cc2[N]1", "anion": "CC(=O)Oc1ccc2nc(OC(C)=O)[n-]c2c1", "electron_affinity_ev": 3.634}